Computed conformers (isolated molecules, atoms numbered as in the SMILES, hydrogens last, ±0.1 kcal/mol)

**C#C[C@@H]1CCN[C@@H]2CC[C@H]2C1**

conformer  shape                    energy above the lowest (kcal/mol)
1          differs in other angles  0.00
2          differs in other angles  0.12
3          differs in other angles  4.96
4          differs in other angles  5.79

**C#C[C@@H]1CCN[C@H]2CC[C@@H]2C1**

conformer  shape                    energy above the lowest (kcal/mol)
1          differs in other angles  0.00
2          differs in other angles  0.53
3          differs in other angles  1.46

**C#CCCC=C=Cc1ccc(F)cc1**

conformer  shape                                                  energy above the lowest (kcal/mol)
1          C2-C3-C4-C5 -67°; C3-C4-C5-C6 -1°; C6-C7-C8-C9 2°      0.00
2          C2-C3-C4-C5 60°; C3-C4-C5-C6 114°; C6-C7-C8-C9 -5°     0.66
3          C2-C3-C4-C5 61°; C3-C4-C5-C6 116°; C6-C7-C8-C9 2°      0.67
4          C2-C3-C4-C5 176°; C3-C4-C5-C6 116°; C6-C7-C8-C9 178°   0.96
5          C2-C3-C4-C5 65°; C3-C4-C5-C6 -117°; C6-C7-C8-C9 -178°  1.23